Computed geometry (gas phase, Å, at the energy minimum)

25
C10H12N2O
N 0.974 0.116 -3.062
C -0.217 2.142 -2.359
H -1.971 -0.883 3.802
H 0.737 -2.823 0.910
H 1.731 2.042 -3.065
C -0.132 0.917 0.623
H -3.092 -1.245 2.466
H 1.804 2.311 -0.626
C 1.238 -0.940 -0.008
C 1.712 1.311 -1.050
H -0.392 1.965 0.553
H -2.695 -2.500 3.659
C 1.078 1.427 -2.444
H 0.365 -0.476 -2.510
H 0.570 0.188 -3.986
C -0.884 0.093 1.459
C 0.501 -1.773 0.817
N -1.236 2.688 -2.301
C -0.567 -1.258 1.554
O -1.229 -2.151 2.336
C 0.933 0.421 -0.121
H 2.065 -1.347 -0.574
C -2.307 -1.653 3.105
H 2.715 0.912 -1.196
H -1.703 0.516 2.018

Structure: COc1ccc(C[C@@H](N)C#N)cc1

24
C9H12NOP
H -2.955 2.098 -2.451
H -2.278 1.811 0.775
H 3.999 -2.449 -0.588
H -3.841 1.276 0.129
C 2.106 -1.162 1.778
H -2.905 0.183 1.138
H 1.803 -0.749 2.724
P -2.061 0.284 -1.146
H -0.612 -0.792 1.344
C -0.280 0.139 -0.584
H 4.300 -1.638 2.001
C -2.829 0.958 0.377
H -0.604 -1.905 -0.022
C -1.950 1.825 -2.132
C -0.112 -1.030 0.406
C 3.303 -2.031 0.114
H -1.518 2.649 -1.564
H -1.352 1.649 -3.026
O 2.030 -1.864 -0.338
H 0.303 -0.078 -1.481
N 0.523 2.396 0.462
C 1.310 -1.334 0.694
C 3.410 -1.621 1.399
C 0.211 1.385 -0.009

Structure: CP(C)[C@@H](C#N)Cc1ccco1

17
C5H10NP
H -0.346 -0.753 -1.626
C -1.624 0.765 -0.790
C 0.771 0.736 1.633
H 3.083 -0.765 0.358
H -1.350 1.533 -1.514
C 2.119 -1.003 -0.089
H 0.046 1.533 1.794
C -2.881 0.151 -1.218
H 1.696 1.032 2.126
C -0.502 -0.268 -0.661
H 0.403 -0.182 2.093
H -1.801 1.268 0.161
H 2.298 -1.371 -1.098
N -3.861 -0.360 -1.558
H -0.785 -1.044 0.055
H 1.641 -1.789 0.498
P 1.094 0.517 -0.163

Structure: CP(C)CCC#N

19
C5H6F3NO3S
S 0.179 1.257 1.426
H -1.348 0.243 -1.842
C -0.871 -2.209 -1.086
C 1.494 0.107 1.637
F -2.002 -2.442 -0.421
H -1.923 0.048 -0.156
H -0.765 2.192 -0.453
C -1.050 0.107 -0.803
F -0.043 -3.212 -0.881
C 1.042 1.400 -1.138
H 1.713 0.134 2.702
C -0.184 1.270 -0.362
F -1.182 -2.166 -2.382
O -1.005 0.747 2.046
O 0.663 2.566 1.731
N 2.029 1.474 -1.736
H 1.161 -0.878 1.330
O -0.263 -1.079 -0.675
H 2.354 0.442 1.064

Structure: CS(=O)(=O)[C@@H](C#N)COC(F)(F)F

25
C8H13NO2S
C -0.133 -0.231 -0.275
C -0.235 -1.718 2.897
H 1.182 1.698 -3.338
H -1.416 -2.201 1.116
C -0.017 -0.291 2.344
H 0.069 -3.171 1.173
H 1.430 -1.107 0.925
C 0.354 -0.933 0.989
H -1.076 -1.874 3.567
H 0.556 1.655 0.497
N 0.260 -1.789 -2.348
H 1.606 1.010 -0.772
O 0.407 3.522 -1.375
O -1.656 2.133 -1.324
H -0.375 2.409 -3.840
C 0.570 1.114 -0.451
H 0.669 -2.104 3.362
H 0.721 0.342 2.831
S -0.245 2.259 -1.551
C 0.107 1.689 -3.183
H -0.961 0.251 2.267
C 0.071 -1.102 -1.436
H -1.206 -0.045 -0.184
H -0.308 0.697 -3.331
C -0.375 -2.216 1.441

Structure: CS(=O)(=O)C[C@@H](C#N)C1CCC1

27
C10H10N2O4S
N 1.337 -0.582 -2.894
H 0.759 -3.504 1.527
O 0.932 4.124 -0.371
H -2.282 0.303 0.667
C -1.611 -0.524 0.857
H 1.591 1.336 -0.020
C -0.148 0.379 -0.960
H 0.021 1.863 0.598
H 2.785 2.773 -1.953
O -2.350 -3.257 3.807
C -1.907 -1.429 1.865
C -1.034 -2.483 2.081
H 1.281 -1.882 -0.287
H -1.080 0.749 -1.392
C -0.460 -0.677 0.084
H 1.622 2.058 -3.122
C 0.113 -2.664 1.327
O -0.707 3.118 -1.952
S 0.553 3.075 -1.268
O -0.562 -4.376 3.308
C 1.835 2.896 -2.466
N -1.339 -3.448 3.148
C 0.396 -1.749 0.321
H -2.793 -1.334 2.472
C 0.660 -0.169 -2.053
H 1.826 3.831 -3.022
C 0.565 1.570 -0.301

Structure: CS(=O)(=O)C[C@@H](C#N)c1ccc([N+](=O)[O-])cc1